Proton affinities of C=CC(O)c1ccc(N)cc1, computed (isolated molecules, 298.15 K, machine-learned potential, ±2 kJ/mol)

| ion formed | atom | proton affinity (kJ/mol) |
| --- | --- | --- |
| C=CC(O)c1ccc([NH3+])cc1 | N | 892 |